Vibrations (computed, isolated molecules, harmonic):

CO[C@@]1(Br)CCCC[C@@H]1[C@@H](/C=N/O)CO, C10H18BrNO3

Frequencies (harmonic, cm-1): 30, 55, 79, 114, 129, 136, 149, 166, 170, 190, 208, 227, 263, 287, 304, 312, 336, 360, 399, 409, 417, 444, 473, 481, 556, 587, 593, 711, 785, 838, 859, 888, 918, 941, 967, 979, 994, 1030, 1047, 1077, 1088, 1094, 1108, 1126, 1150, 1164, 1168, 1181, 1185, 1226, 1238, 1266, 1284, 1288, 1302, 1309, 1337, 1342, 1376, 1380, 1386, 1396, 1399, 1402, 1439, 1443, 1476, 1481, 1490, 1495, 1505, 1509, 1517, 1526, 1700, 3012, 3018, 3023, 3032, 3040, 3043, 3044, 3047, 3084, 3091, 3095, 3098, 3103, 3118, 3124, 3158, 3807, 3844
Zero-point energy: 7.654 eV
Entropy at 298.15 K (vibrations below 60 cm^-1 counted as 60): 539.2 J/(mol K)
Rotational constants (GHz): 0.557, 0.347, 0.319

CO[C@@]1(Br)CCCC[C@@H]1[C@H](/C=N/O)CO, C10H18BrNO3

Frequencies (harmonic, cm-1): 7, 54, 84, 116, 132, 142, 169, 174, 178, 192, 210, 259, 287, 296, 304, 336, 361, 369, 383, 422, 440, 484, 515, 551, 560, 574, 609, 738, 799, 836, 864, 896, 906, 941, 963, 975, 991, 1014, 1032, 1056, 1078, 1095, 1120, 1132, 1137, 1168, 1170, 1177, 1182, 1233, 1239, 1242, 1280, 1282, 1291, 1314, 1331, 1363, 1369, 1384, 1387, 1392, 1402, 1405, 1440, 1451, 1474, 1479, 1489, 1494, 1505, 1509, 1518, 1528, 1698, 3013, 3023, 3024, 3027, 3037, 3040, 3048, 3053, 3082, 3095, 3105, 3110, 3115, 3121, 3153, 3156, 3752, 3844
Zero-point energy: 7.673 eV
Entropy at 298.15 K (vibrations below 60 cm^-1 counted as 60): 531.1 J/(mol K)
Rotational constants (GHz): 0.592, 0.361, 0.297

CO[C@@]1(Br)CCCC[C@@H]1[C@H](/C=N\O)CO, C10H18BrNO3

Frequencies (harmonic, cm-1): 32, 57, 82, 106, 126, 134, 159, 174, 190, 198, 208, 259, 266, 281, 296, 313, 342, 364, 393, 421, 444, 472, 500, 538, 550, 576, 692, 720, 800, 844, 869, 890, 897, 910, 927, 936, 979, 998, 1038, 1065, 1074, 1096, 1111, 1122, 1149, 1168, 1176, 1179, 1183, 1217, 1240, 1248, 1278, 1282, 1299, 1313, 1339, 1352, 1362, 1380, 1384, 1390, 1393, 1403, 1410, 1415, 1474, 1480, 1492, 1494, 1505, 1509, 1516, 1528, 1704, 2997, 3013, 3020, 3038, 3044, 3048, 3065, 3073, 3082, 3095, 3104, 3113, 3114, 3127, 3158, 3179, 3846, 3848
Zero-point energy: 7.667 eV
Entropy at 298.15 K (vibrations below 60 cm^-1 counted as 60): 534.5 J/(mol K)
Rotational constants (GHz): 0.581, 0.382, 0.308

CO[C@@]1(Br)CCN[C@H](CO)S1, C6H12BrNO2S

Frequencies (harmonic, cm-1): 58, 85, 111, 142, 160, 179, 195, 217, 227, 270, 299, 312, 345, 387, 418, 480, 506, 540, 623, 748, 752, 802, 886, 912, 961, 988, 1064, 1068, 1092, 1113, 1132, 1173, 1183, 1196, 1218, 1229, 1256, 1265, 1281, 1298, 1365, 1373, 1405, 1458, 1467, 1474, 1481, 1494, 1508, 1516, 1517, 2969, 2988, 3026, 3046, 3069, 3079, 3096, 3124, 3137, 3163, 3521, 3864
Zero-point energy: 5.103 eV
Entropy at 298.15 K (vibrations below 60 cm^-1 counted as 60): 464.7 J/(mol K)
Rotational constants (GHz): 1.382, 0.396, 0.385

CO[C@@]1(Br)CO[C@@H]2S[C@]([N+](=O)[O-])(S(C)(=O)=O)C[C@@H]2CO1, C9H14BrNO7S2

Frequencies (harmonic, cm-1): 26, 37, 54, 59, 74, 92, 127, 144, 159, 172, 188, 195, 200, 207, 237, 252, 276, 296, 298, 307, 316, 350, 372, 375, 405, 415, 443, 491, 503, 523, 550, 583, 614, 635, 677, 687, 733, 782, 813, 852, 866, 876, 923, 951, 965, 986, 991, 1023, 1049, 1081, 1092, 1117, 1126, 1140, 1165, 1181, 1189, 1194, 1211, 1243, 1257, 1277, 1301, 1305, 1318, 1349, 1369, 1379, 1385, 1395, 1397, 1412, 1424, 1452, 1468, 1475, 1480, 1490, 1500, 1510, 1517, 1619, 3024, 3057, 3059, 3068, 3070, 3075, 3080, 3134, 3144, 3146, 3157, 3168, 3176, 3204
Zero-point energy: 6.852 eV
Entropy at 298.15 K (vibrations below 60 cm^-1 counted as 60): 617.2 J/(mol K)
Rotational constants (GHz): 0.543, 0.123, 0.116

CO[C@@]1(Br)CO[C@@H]2S[C@]([N+](=O)[O-])(S(C)(=O)=O)C[C@H]2CO1, C9H14BrNO7S2

Frequencies (harmonic, cm-1): 26, 41, 53, 65, 85, 88, 134, 137, 158, 165, 180, 184, 187, 213, 238, 246, 276, 292, 297, 313, 321, 338, 357, 367, 392, 408, 444, 491, 496, 509, 528, 549, 599, 627, 656, 681, 763, 791, 827, 837, 867, 894, 942, 946, 982, 986, 999, 1037, 1047, 1072, 1112, 1130, 1132, 1157, 1166, 1182, 1183, 1197, 1232, 1236, 1251, 1257, 1295, 1312, 1322, 1348, 1358, 1372, 1378, 1391, 1401, 1424, 1429, 1450, 1469, 1478, 1482, 1491, 1500, 1506, 1518, 1619, 3021, 3026, 3057, 3060, 3068, 3069, 3104, 3116, 3126, 3141, 3154, 3172, 3175, 3202
Zero-point energy: 6.844 eV
Entropy at 298.15 K (vibrations below 60 cm^-1 counted as 60): 618.1 J/(mol K)
Rotational constants (GHz): 0.535, 0.137, 0.128